A distorted molecule: computed positions (Å) and forces (eV/Å, ±0.009); atoms in the order of the SMILES, hydrogens last

## Nc1ccc([SiH2]OCCc2ccccc2)cc1

Energy above the relaxed shape: 2.355 eV

atom x y z Fx Fy Fz
N1 3.061 2.117 2.476 -7.094 0.931 -1.894
C2 2.650 1.277 1.417 1.516 0.873 1.895
C3 1.484 1.530 0.791 -3.829 1.731 -1.056
C4 1.013 0.766 -0.249 2.879 -2.381 -0.085
C5 1.784 -0.376 -0.700 -0.475 1.952 0.989
Si6 1.236 -1.435 -2.050 -0.603 -2.728 0.752
O7 -0.306 -2.018 -1.770 0.477 0.441 -0.892
C8 -0.799 -2.617 -0.563 1.101 5.678 0.285
C9 -2.235 -2.125 -0.371 0.431 -0.840 -0.527
C10 -2.380 -0.633 -0.218 0.846 -3.587 5.308
C11 -2.684 0.137 -1.208 -0.785 5.090 -5.452
C12 -2.722 1.614 -1.088 0.243 -6.475 1.734
C13 -2.569 2.098 0.149 -0.172 4.368 -1.510
C14 -2.301 1.340 1.194 0.968 -4.632 5.033
C15 -2.227 -0.096 1.105 0.107 2.187 -1.731
C16 2.975 -0.601 -0.029 0.820 -0.747 0.656
C17 3.396 0.194 1.035 2.910 -0.709 1.078
H18 2.587 3.054 2.394 1.324 -1.538 0.420
H19 3.958 2.091 2.641 5.658 0.308 1.125
H20 0.788 2.368 1.082 1.139 -0.740 -0.005
H21 0.140 0.935 -0.772 -1.925 0.788 -0.611
H22 1.190 -0.840 -3.339 -0.101 0.516 -0.914
H23 2.190 -2.655 -2.058 -0.436 0.868 -0.097
H24 -0.701 -3.606 -0.684 0.113 -3.753 0.050
H25 -0.100 -2.179 0.221 -1.099 -1.019 -0.170
H26 -2.629 -2.712 0.433 -0.317 0.131 1.105
H27 -2.828 -2.507 -1.194 0.040 0.243 -0.592
H28 -2.806 -0.263 -2.248 0.074 0.219 1.154
H29 -2.934 2.137 -1.897 -0.829 2.499 -3.390
H30 -2.601 3.189 0.238 -0.025 -0.327 0.313
H31 -2.146 1.718 2.228 -0.198 0.146 -1.038
H32 -1.976 -0.736 1.946 -0.119 0.249 -0.108
H33 3.596 -1.467 -0.259 -0.180 0.183 -0.201
H34 4.426 0.028 1.630 -2.459 0.074 -1.626